Calculated enthalpies of homolysis (gas phase, 298.15 K, some bonds left out, ±0.5 kcal/mol)

**O=[N+]([O-])C1CCN(F)C1**

bond: radicals formed; enthalpy of homolysis (kcal/mol)
- F-N: O=[N+]([O-])C1CC[N]C1 + [F] (fluorine atom); 69.2
- C-H: O=[N+]([O-])[C]1CCN(F)C1 + [H] (hydrogen atom); 95.2
- C-H: O=[N+]([O-])C1[CH]CN(F)C1 + [H] (hydrogen atom); 99.9
- C-N: O=[N+][O-] + FN1C[CH]CC1; 60.2

**ON=Cc1ccccn1**

- N-O: [OH] (hydroxyl radical) + [N]=Cc1ccccn1; 62.9
- C-C: [CH]=NO + [c]1ccccn1; 108.0
- O-H: [O]N=Cc1ccccn1 + [H] (hydrogen atom); 83.0
- C-H: ON=Cc1[c]cccn1 + [H] (hydrogen atom); 114.1
- C-H: ON=Cc1c[c]ccn1 + [H] (hydrogen atom); 112.2
- C-H: ON=Cc1cc[c]cn1 + [H] (hydrogen atom); 113.6
- C-H: ON=Cc1ccc[c]n1 + [H] (hydrogen atom); 107.7

**Cc1cn(C(C)C)nn1**

- C-C: [CH3] (methyl radical) + CC(C)n1c[c]nn1; 111.0
- C-C: C[CH]n1cc(C)nn1 + [CH3] (methyl radical); 83.9
- C-H: [CH2]c1cn(C(C)C)nn1 + [H] (hydrogen atom); 92.2
- C-H: Cc1[c]n(C(C)C)nn1 + [H] (hydrogen atom); 120.3
- C-H: C[C](C)n1cc(C)nn1 + [H] (hydrogen atom); 92.2
- C-H: [CH2]C(C)n1cc(C)nn1 + [H] (hydrogen atom); 102.4

**CC#CC=NOC(C)=O**

- C-C: [CH3] (methyl radical) + [C]#CC=NOC(C)=O; 127.7
- C-C: [C]#CC + [CH]=NOC(C)=O; 130.8
- N-O: CC#CC=[N] + CC([O])=O; 52.2
- C-O: CC#CC=N[O] + C[C]=O (acetyl radical); 72.3
- C-C: CC#CC=NO[C]=O + [CH3] (methyl radical); 92.3
- C-H: [CH2]C#CC=NOC(C)=O + [H] (hydrogen atom); 88.7
- C-H: CC#C[C]=NOC(C)=O + [H] (hydrogen atom); 99.4
- C-H: [CH2]C(=O)ON=CC#CC + [H] (hydrogen atom); 98.7